**Computed reaction energies (isolated molecules, 298.15 K, machine-learned potential, ±3 kJ/mol)**

reaction	type	reaction enthalpy (kJ/mol)
C=CCc1ccc(-c2ccccc2)[nH]1 + water (O) -> CC(O)Cc1ccc(-c2ccccc2)[nH]1	addition of water to the C=C bond	-60.1
C=CCc1ccc(-c2ccncc2)[nH]1 + hydrogen bromide (Br) -> CC(Br)Cc1ccc(-c2ccncc2)[nH]1	addition of hydrogen bromide to the C=C bond	-85.3
C=CCc1ccc(C(C)=O)[nH]1 + nitric acid (O[N+](=O)[O-]) -> C=CCc1cc([N+](=O)[O-])c(C(C)=O)[nH]1 + water (O)	nitration of the aromatic ring with nitric acid	-108.9
C=CCc1ccc(F)[nH]1 + chlorine (ClCl) -> C=CCc1cc(Cl)c(F)[nH]1 + hydrogen chloride (Cl)	chlorination of the aromatic ring	-106.4